Geometry and vibrations of C/N=C(/CCCO)C1CCC1, C9H17NO, computed (gas phase, Å, at the energy minimum)

Frequencies (harmonic, cm-1): 40, 65, 107, 120, 134, 172, 184, 203, 278, 296, 324, 363, 449, 517, 546, 584, 670, 696, 748, 789, 798, 864, 900, 920, 943, 957, 968, 1011, 1020, 1048, 1084, 1088, 1112, 1119, 1136, 1156, 1196, 1210, 1215, 1246, 1252, 1261, 1272, 1282, 1286, 1310, 1355, 1360, 1386, 1414, 1438, 1465, 1482, 1487, 1489, 1493, 1500, 1512, 1516, 1520, 1692, 2999, 3020, 3029, 3039, 3057, 3062, 3070, 3074, 3081, 3087, 3094, 3118, 3120, 3125, 3127, 3140, 3637
Zero-point energy: 158.6 kcal/mol
Entropy at 298.15 K (vibrations below 60 cm^-1 counted as 60): 449.4 J/(mol K)
Rotational constants (GHz): 1.552, 0.782, 0.632

28
C9H17NO
H -2.147 2.866 -0.782
C 0.507 -1.574 -1.585
H -0.373 -1.722 2.615
H 1.679 -0.705 -3.165
C -0.819 -1.356 -0.840
H 0.748 0.264 3.656
C 0.860 -0.413 -2.509
H 1.558 0.878 0.763
H -0.970 -2.160 -0.120
H -1.250 0.476 1.890
C -0.893 -0.017 -0.151
H 0.706 1.994 1.849
N -1.321 0.964 -0.852
C 0.253 -1.079 2.000
H 1.331 -1.721 -0.882
O -0.214 -0.027 -3.338
C -1.384 2.292 -0.263
H 0.823 -1.695 1.306
H -0.844 0.428 -2.757
C 0.843 0.948 1.583
H -1.629 -1.397 -1.565
H 0.414 -2.490 -2.171
C 1.171 -0.058 2.705
H -1.613 2.287 0.805
H 2.213 -0.332 2.852
H 1.207 0.438 -1.914
C -0.426 0.106 1.275
H -0.430 2.802 -0.405